Conformers (calculated, gas phase, atoms numbered as in the SMILES, hydrogens last, from a machine-learned potential, ±0.004 eV):

CC/C(C)=C/c1ccco1

conformer: shape, ΔE (eV)
1: C1-C2-C3-C4 63°; C3-C5-C6-C7 -17°, 0.000
2: C1-C2-C3-C4 61°; C3-C5-C6-C7 172°, 0.015
3: C1-C2-C3-C4 176°; C3-C5-C6-C7 175°, 0.021

CC/C(C)=C\c1ccco1

1: C1-C2-C3-C4 -90°; C3-C5-C6-C7 176°, 0.000
2: C1-C2-C3-C4 -40°; C3-C5-C6-C7 26°, 0.049

O=P(O)(O)Oc1cccc([SiH3])c1

1: O1-P2-O3-H13 18°; O1-P2-O4-H14 13°; O1-P2-O5-C6 61°; P2-O5-C6-C7 -58°, 0.000
2: O1-P2-O3-H13 19°; O1-P2-O4-H14 20°; O1-P2-O5-C6 61°; P2-O5-C6-C7 -51°, 0.001
3: O1-P2-O3-H13 17°; O1-P2-O4-H14 13°; O1-P2-O5-C6 62°; P2-O5-C6-C7 129°, 0.001
4: O1-P2-O3-H13 20°; O1-P2-O4-H14 20°; O1-P2-O5-C6 62°; P2-O5-C6-C7 132°, 0.001
5: O1-P2-O3-H13 12°; O1-P2-O4-H14 177°; O1-P2-O5-C6 58°; P2-O5-C6-C7 124°, 0.037

N#CCC[C@@](N)(O)C(F)F

1: C2-C3-C4-C5 66°; C3-C4-C5-N6 -71°; C4-C5-N6-H15 52°; C4-C5-O7-H17 -161°; C4-C5-C8-F9 65°, 0.000
2: C2-C3-C4-C5 172°; C3-C4-C5-N6 -176°; C4-C5-N6-H15 -43°; C4-C5-O7-H17 -88°; C4-C5-C8-F9 167°, 0.019
3: C2-C3-C4-C5 80°; C3-C4-C5-N6 -56°; C4-C5-N6-H15 -32°; C4-C5-O7-H17 -115°; C4-C5-C8-F9 173°, 0.025
4: C2-C3-C4-C5 -76°; C3-C4-C5-N6 -165°; C4-C5-N6-H15 -42°; C4-C5-O7-H17 -93°; C4-C5-C8-F9 54°, 0.032
5: C2-C3-C4-C5 -172°; C3-C4-C5-N6 58°; C4-C5-N6-H15 177°; C4-C5-O7-H17 67°; C4-C5-C8-F9 -63°, 0.035

18
N#CCC[C@@](N)(O)C(F)F conformer 1, 0.000 eV
N 1.370 1.083 2.852
C 0.376 0.750 2.364
C -0.862 0.321 1.712
C -0.851 0.502 0.194
C 0.161 -0.386 -0.534
N 1.563 -0.064 -0.384
O -0.049 -1.703 -0.081
C -0.108 -0.345 -2.041
F 0.120 0.914 -2.511
F -1.395 -0.644 -2.312
H -1.678 0.903 2.139
H -1.032 -0.725 1.960
H -0.657 1.541 -0.068
H -1.846 0.248 -0.168
H 1.815 0.026 0.592
H 1.784 0.812 -0.839
H 0.749 -2.195 -0.297
H 0.538 -1.037 -2.579

18
N#CCC[C@@](N)(O)C(F)F conformer 2, 0.019 eV
N 2.409 2.256 -2.444
C 1.817 1.383 -1.971
C 1.054 0.303 -1.348
C 0.258 0.819 -0.150
C -0.711 -0.220 0.408
N -1.473 0.381 1.470
O -1.596 -0.678 -0.593
C 0.020 -1.493 0.843
F -0.809 -2.269 1.580
F 1.073 -1.166 1.636
H 1.758 -0.474 -1.052
H 0.378 -0.120 -2.091
H -0.342 1.677 -0.452
H 0.941 1.147 0.633
H -0.889 0.943 2.074
H -1.924 -0.329 2.032
H -2.344 -0.074 -0.579
H 0.380 -2.086 0.004

18
N#CCC[C@@](N)(O)C(F)F conformer 3, 0.025 eV
N 2.847 -1.899 0.091
C 1.769 -1.787 0.493
C 0.422 -1.585 1.026
C 0.000 -0.113 1.014
C -0.484 0.364 -0.352
N 0.493 0.149 -1.383
O -1.673 -0.332 -0.690
C -0.921 1.827 -0.248
F -1.200 2.303 -1.486
F 0.090 2.583 0.248
H 0.415 -1.961 2.048
H -0.285 -2.183 0.452
H 0.814 0.519 1.367
H -0.836 0.004 1.703
H 1.444 0.222 -1.052
H 0.361 0.796 -2.150
H -1.452 -0.865 -1.459
H -1.802 1.957 0.378

18
N#CCC[C@@](N)(O)C(F)F conformer 4, 0.032 eV
N 2.304 -1.732 -1.629
C 1.840 -1.531 -0.590
C 1.232 -1.267 0.714
C -0.231 -0.830 0.635
C -0.440 0.614 0.174
N -1.796 0.997 0.479
O 0.443 1.488 0.846
C -0.107 0.805 -1.309
F -0.813 -0.092 -2.042
F -0.512 2.041 -1.697
H 1.307 -2.180 1.302
H 1.817 -0.498 1.217
H -0.796 -1.508 -0.004
H -0.648 -0.887 1.640
H -2.445 0.254 0.258
H -2.061 1.812 -0.059
H -0.044 1.812 1.609
H 0.949 0.702 -1.543